**Vibrations of CN[C@H]1CC[C@]1(Br)SC, C6H12BrNS (calculated, isolated molecules, harmonic)**

Frequencies (harmonic, cm-1): 75, 82, 108, 151, 170, 174, 192, 241, 245, 286, 334, 396, 469, 506, 611, 728, 742, 782, 837, 931, 944, 970, 978, 1007, 1034, 1069, 1079, 1106, 1164, 1186, 1213, 1238, 1264, 1275, 1304, 1354, 1371, 1461, 1472, 1477, 1490, 1498, 1501, 1508, 1531, 2998, 3046, 3046, 3071, 3079, 3081, 3129, 3138, 3141, 3150, 3151, 3520
Zero-point energy: 110.2 kcal/mol
Entropy at 298.15 K (vibrations below 60 cm^-1 counted as 60): 437.4 J/(mol K)
Rotational constants (GHz): 1.073, 0.872, 0.741